**Computed tautomers (isolated molecules, 298.15 K, machine-learned potential, ±0.02 eV)**

tautomer A: tautomer B | ΔH (A to B) (eV) | ΔG (A to B) (eV)
O=CC1C(=O)OCC1c1ccco1: O=CC1=C(O)OCC1c1ccco1 | 0.346 | 0.372
O=CC1C(=O)OCC1c1ccco1: O=C1OCC(c2ccco2)C1=CO | -0.026 | 0.001
O=CC1CCOC1=O: O=C1OCCC1=CO | -0.035 | -0.003
O=CC1CCOC1=O: O=CC1=C(O)OCC1 | 0.341 | 0.374